Calculated proton affinities (isolated molecules, 298.15 K, ±0.4 kcal/mol)

**CS(=O)(=O)c1cncs1**

{"ion_formed": "CS(=O)(=O)c1c[nH+]cs1", "atom": "N", "proton_affinity_kcal_per_mol": 208.0}
{"ion_formed": "CS(=O)(=[OH+])c1cncs1", "atom": "O", "proton_affinity_kcal_per_mol": 189.6}

**Cc1cncs1**

{"ion_formed": "Cc1c[nH+]cs1", "atom": "N", "proton_affinity_kcal_per_mol": 219.5}

**Clc1cncs1**

{"ion_formed": "Clc1c[nH+]cs1", "atom": "N", "proton_affinity_kcal_per_mol": 211.2}